Computed isomers (isolated molecules, 298.15 K)

C14H16O3 (±0.3 kcal/mol)

isomer: relative enthalpy (kcal/mol)
C=CO[C@@H](/C=C/CC(C)=O)Oc1ccccc1: 0.0
C=CO[C@@H](/C=C\CC(C)=O)Oc1ccccc1: 1.0

C12H15N7O3S (±0.3 kcal/mol)

O=C(Nc1snnc1O[C@@H]1CCC[C@H]2NCN[C@H]21)c1ncno1: 0.0
O=C(Nc1snnc1O[C@@H]1CCC[C@@H]2NCN[C@@H]21)c1ncno1: 6.1
O=C(Nc1snnc1O[C@@H]1CCC[C@H]2NCN[C@@H]21)c1ncno1: 6.3
O=C(Nc1snnc1O[C@@H]1CCC[C@@H]2NCN[C@H]21)c1ncno1: 7.5

C10H11NO3 (±0.6 kcal/mol)

Nc1ccc([C@@H]2O[C@@H]2CC(=O)O)cc1: 0.0
C=C(CO/C=C/C(N)=O)c1ccco1: 25.8
C=C(CO/C=C\c1ccco1)C(N)=O: 26.7

C5H9BrO2 (±0.18 kcal/mol)

COC[C@@H](O)/C=C\Br: 0.0
COC[C@@H](O)/C=C/Br: 0.0

C15H28N2O2 (±0.3 kcal/mol)

ON[C@@]1(OC[C@H]2CC[C@@H]3CCCC[C@H]3C2)CCCN1: 0.0
ON[C@@]1(OC[C@@H]2CC[C@H]3CCCC[C@H]3C2)CCCN1: 1.6
ON[C@@]1(OC[C@@H]2CC[C@@H]3CCCC[C@H]3C2)CCCN1: 5.6
ON[C@@]1(OC[C@H]2CC[C@@H]3CCCC[C@@H]3C2)CCCN1: 9.4

C12H20N4O2 (±0.3 kcal/mol)

CC(=O)N[C@@]1(CCO)c2nc[nH]c2CC[C@H]1CN: 0.0
CC(=O)N[C@@]1(CCO)c2nc[nH]c2CC[C@@H]1CN: 3.8

C6H7NO3 (±0.5 kcal/mol)

O=C[C@@H]1CC(=O)N(C=O)C1: 0.0
CC(=O)OC=C=CC(N)=O: 25.9
C#CCOC(=O)[C@@H](N)C=O: 54.9

C7H14BrO2P (±0.5 kcal/mol)

CP(C)CC[C@@H](Br)CC(=O)O: 0.0
C[C@@H](CBr)OC(=O)CP(C)C: 5.5
COC(=O)[C@@H](Br)CCP(C)C: 13.7